# Calculated geometry and vibrations (isolated molecules, Å, at the energy minimum)

## COC[C@@H](C(=O)NCC(=O)OC)[N+](=O)[O-], C7H12N2O6

Frequencies (harmonic, cm-1): 16, 37, 51, 56, 63, 68, 108, 125, 144, 148, 171, 195, 226, 238, 263, 324, 337, 348, 388, 497, 538, 591, 598, 609, 673, 689, 742, 842, 887, 918, 994, 1023, 1026, 1028, 1057, 1122, 1168, 1180, 1186, 1197, 1220, 1227, 1247, 1249, 1263, 1267, 1304, 1333, 1393, 1418, 1433, 1483, 1485, 1498, 1498, 1501, 1506, 1508, 1520, 1563, 1621, 1749, 1804, 3004, 3036, 3061, 3065, 3071, 3082, 3098, 3119, 3150, 3156, 3190, 3572
Zero-point energy: 132.3 kcal/mol
Entropy at 298.15 K (vibrations below 60 cm^-1 counted as 60): 554.9 J/(mol K)
Rotational constants (GHz): 1.566, 0.241, 0.219

27
C7H12N2O6
H 5.1938 2.7972 -0.5944
O 3.4152 1.8457 -0.5221
H -5.7483 -2.8512 0.1619
C 4.7958 1.8553 -0.2305
O -3.8424 -2.1968 0.1498
O 1.1503 -1.5563 -0.0187
N -0.7743 -0.3740 -0.0252
O -0.1896 2.4977 0.1689
H 3.1495 -0.2042 -0.7121
H 4.9675 1.7804 0.8463
N 0.7754 1.8715 0.5897
H -5.4509 -1.4902 -0.9575
C 2.8103 0.6441 -0.1129
H 1.1295 1.1880 -1.3276
H -5.5431 -1.1899 0.7868
H 3.0173 0.4297 0.9381
C -1.5961 -1.5427 0.1456
H -1.3513 -2.3039 -0.5954
C 0.5620 -0.4932 -0.0974
C 1.3313 0.8136 -0.3262
O 1.2755 2.0029 1.6894
C -5.2424 -1.9035 0.0251
C -3.0413 -1.1440 -0.0028
H 5.3088 1.0287 -0.7300
O -3.4172 -0.0226 -0.2294
H -1.4483 -1.9984 1.1254
H -1.2369 0.5160 -0.1448

## COC[C@@H](C(=O)NCN(C)C)C(F)(F)F, C8H15F3N2O2

Frequencies (harmonic, cm-1): 14, 38, 50, 60, 75, 96, 106, 127, 150, 214, 231, 253, 259, 269, 281, 306, 330, 341, 347, 404, 440, 458, 512, 539, 580, 638, 664, 709, 773, 848, 871, 905, 999, 1000, 1052, 1073, 1076, 1082, 1123, 1126, 1144, 1175, 1188, 1191, 1201, 1223, 1241, 1251, 1279, 1307, 1328, 1351, 1381, 1389, 1411, 1432, 1444, 1466, 1482, 1486, 1487, 1500, 1501, 1511, 1514, 1528, 1529, 1553, 1760, 2954, 2981, 3003, 3014, 3062, 3068, 3072, 3076, 3085, 3087, 3121, 3139, 3146, 3148, 3654
Zero-point energy: 153.4 kcal/mol
Entropy at 298.15 K (vibrations below 60 cm^-1 counted as 60): 551.0 J/(mol K)
Rotational constants (GHz): 0.781, 0.391, 0.305

30
C8H15F3N2O2
C 0.1497 -3.1519 -0.3566
H 0.4647 1.7027 2.3459
H 1.4592 -1.0107 -2.5555
C -0.5879 -2.6416 -2.5786
H -0.8332 2.8754 1.9973
C 1.5968 3.8331 1.4948
C 1.1341 -1.3111 -1.5607
H 0.9988 -3.1069 0.3209
C -0.0800 2.2183 1.5506
H -0.2688 -2.2703 -3.5523
H -1.1136 1.6925 -0.2399
O 1.0365 -0.3641 1.0980
C -0.7333 1.1882 0.6492
F -1.6464 0.0224 2.5022
O 0.7978 2.9542 0.7328
H -0.1514 -4.1907 -0.4823
F -2.4573 -0.4166 0.5547
H -0.9263 -3.6690 -2.7001
F -2.9033 1.4609 1.5117
N 0.5290 -2.6132 -1.6535
H 2.2288 3.2788 2.1932
H -0.3864 0.1941 -1.6466
H -0.6847 -2.6052 0.1018
N 0.2770 -0.2478 -1.0370
H 2.2224 4.3839 0.7996
C 0.2877 0.1133 0.2673
C -1.9348 0.5549 1.3170
H 1.9936 -1.3641 -0.8982
H 0.9778 4.5368 2.0588
H -1.4465 -2.0463 -2.2348

## COC[C@@H](Cc1ccccc1)C(=O)NCCl, C12H16ClNO2

Frequencies (harmonic, cm-1): 26, 27, 44, 50, 66, 84, 88, 140, 156, 196, 226, 244, 272, 306, 346, 364, 387, 412, 426, 499, 559, 628, 646, 677, 689, 699, 714, 748, 770, 821, 855, 862, 902, 919, 937, 989, 990, 1006, 1019, 1033, 1050, 1065, 1100, 1116, 1157, 1170, 1172, 1185, 1196, 1199, 1231, 1236, 1264, 1277, 1293, 1304, 1331, 1345, 1354, 1376, 1381, 1422, 1480, 1482, 1488, 1496, 1501, 1510, 1524, 1533, 1573, 1632, 1654, 1759, 2996, 3006, 3041, 3058, 3067, 3070, 3111, 3125, 3144, 3167, 3174, 3186, 3194, 3202, 3206, 3549
Zero-point energy: 167.2 kcal/mol
Entropy at 298.15 K (vibrations below 60 cm^-1 counted as 60): 546.5 J/(mol K)
Rotational constants (GHz): 0.840, 0.234, 0.215

32
C12H16ClNO2
C 0.4068 2.1314 1.8949
C 0.9121 -4.2744 -0.3452
C 1.4370 -2.0296 0.3755
H 0.7500 4.1913 2.3808
H -1.8487 -0.5866 -3.0778
C 0.1036 3.4878 1.8750
C -0.9045 -0.1155 -2.8214
C 1.0781 -0.5595 0.2429
H -2.1987 0.9564 0.0924
H -1.2715 4.9928 1.1971
O 2.1951 -2.4247 1.2392
H 0.2781 -0.5698 2.2299
O -0.4859 -0.6537 -1.5840
H -1.0466 0.9651 -2.7399
Cl -0.4265 -4.9210 0.6884
C -0.0569 -0.2537 1.2417
H 0.6668 0.9996 -1.1658
C 0.7475 -0.0921 -1.1640
H 1.5422 -0.3784 -1.8624
C -1.8632 3.0251 0.5720
H 1.8341 -4.5221 0.1651
H -0.1717 -0.3186 -3.6070
C -0.4178 1.2059 1.2538
N 0.8319 -2.8739 -0.5190
H 0.8220 -4.7908 -1.2928
H -2.7522 3.3671 0.0603
H 0.0999 -2.4834 -1.0954
H -0.9317 -0.8493 0.9813
H 1.9697 -0.0166 0.5616
C -1.5549 1.6682 0.5928
H 1.2889 1.7842 2.4190
C -1.0329 3.9388 1.2109

## COCNC(=O)[C@@H](CF)C(C)=O, C7H12FNO3

Frequencies (harmonic, cm-1): 33, 44, 58, 82, 118, 129, 141, 169, 190, 215, 272, 292, 332, 374, 401, 466, 511, 564, 579, 620, 670, 758, 797, 915, 952, 954, 1031, 1054, 1064, 1075, 1117, 1166, 1175, 1184, 1217, 1237, 1243, 1267, 1289, 1353, 1357, 1399, 1423, 1431, 1474, 1481, 1486, 1498, 1499, 1514, 1524, 1569, 1746, 1762, 3019, 3044, 3059, 3072, 3084, 3097, 3119, 3140, 3151, 3155, 3171, 3599
Zero-point energy: 122.9 kcal/mol
Entropy at 298.15 K (vibrations below 60 cm^-1 counted as 60): 487.6 J/(mol K)
Rotational constants (GHz): 1.590, 0.510, 0.435

24
C7H12FNO3
H 0.6004 1.3642 -4.3412
H 1.7858 -0.1524 0.6637
C 0.3564 -1.3060 1.6916
C -0.1406 0.3215 -0.1288
C 0.7812 0.0164 1.0559
H -0.1768 1.3986 2.4266
H 0.8701 1.3309 -2.5864
O 0.6989 -2.3448 1.1684
F 1.6901 0.9334 3.0276
N -0.1715 -0.6422 -1.0787
H -1.7888 0.1710 -2.0373
C 0.8001 1.2024 1.9927
H -0.8041 -2.2793 3.1793
O -0.2924 -0.1856 -3.4077
H 0.3691 -1.4770 -0.9162
H -0.7052 1.8383 -3.2241
H -1.4195 -0.6792 2.6895
H -1.4227 -1.5281 -2.4642
H 1.1390 2.0952 1.4753
C 0.1391 1.1633 -3.3796
H -0.0042 -0.7815 3.7276
C -0.5258 -1.2676 2.9041
O -0.7792 1.3582 -0.1811
C -0.9993 -0.5496 -2.2571

## CS(=O)(=O)C[C@@H](CO)C(=O)NCCN, C7H16N2O4S

Frequencies (harmonic, cm-1): 18, 33, 58, 75, 109, 111, 145, 148, 193, 200, 213, 246, 259, 278, 298, 320, 359, 380, 399, 488, 515, 529, 566, 590, 626, 697, 760, 784, 800, 823, 877, 902, 912, 930, 960, 973, 985, 1028, 1054, 1105, 1113, 1117, 1138, 1172, 1184, 1211, 1221, 1251, 1267, 1296, 1330, 1355, 1358, 1367, 1394, 1395, 1416, 1419, 1447, 1462, 1463, 1468, 1478, 1499, 1519, 1575, 1673, 1715, 3010, 3026, 3062, 3065, 3070, 3073, 3089, 3092, 3140, 3140, 3168, 3177, 3513, 3600, 3628, 3689
Zero-point energy: 158.1 kcal/mol
Entropy at 298.15 K (vibrations below 60 cm^-1 counted as 60): 532.1 J/(mol K)
Rotational constants (GHz): 0.648, 0.555, 0.346

30
C7H16N2O4S
C 0.8547 0.8538 0.3865
C 1.7758 1.7174 -1.7381
H -0.6187 -2.0734 1.7501
H -0.6877 -2.6011 3.2811
O 1.0810 2.9404 -1.7122
H 2.7394 1.7938 -1.2239
C -0.1059 -0.6452 3.1090
H -0.1296 -0.6281 4.1987
H 1.4981 -0.3622 -1.2857
H 1.9683 1.4811 -2.7844
O -1.4832 -1.1019 -0.0063
H 1.5289 -0.9980 0.8313
C -2.7349 -0.9167 -2.2731
H 0.7761 3.0512 -0.8000
H -0.3292 0.6003 -2.8376
H -1.0518 1.3160 -1.3758
H -0.9498 -0.0526 2.7458
C 1.1894 0.0069 2.6529
O 0.3932 1.9250 0.7762
O -0.4169 -2.0745 -2.0180
H 1.2104 1.0611 2.9185
H -3.3118 -0.0946 -1.8592
H 2.0359 -0.5002 3.1121
S -1.1988 -1.0327 -1.4154
H -2.5454 -0.7811 -3.3342
H -3.2418 -1.8626 -2.0976
N 1.3460 -0.0850 1.2119
C -0.4129 0.5199 -1.7537
C 0.9689 0.5756 -1.1043
N -0.1478 -2.0326 2.6454